Proton affinities of CC(C)(C)CCCCCCO (calculated, gas phase, 298.15 K, ±0.5 kcal/mol)

ion formed	atom	proton affinity (kcal/mol)
CC(C)(C)CCCCCC[OH2+]	O	190.0